Computed geometry and vibrations (gas phase, Å, at the energy minimum)

**C=Cc1nc([Si](C)(C)C)c(C=C)c2nccnc12, C14H17N3Si**

Vibrational wavenumbers, cm⁻¹: 18, 31, 51, 74, 109, 112, 121, 134, 160, 164, 185, 191, 197, 207, 222, 229, 253, 266, 327, 336, 354, 417, 433, 475, 516, 524, 542, 591, 631, 640, 662, 686, 701, 702, 706, 737, 755, 777, 787, 800, 863, 865, 867, 868, 887, 913, 954, 964, 992, 1019, 1025, 1031, 1039, 1065, 1067, 1140, 1190, 1243, 1288, 1293, 1299, 1306, 1315, 1329, 1362, 1380, 1416, 1438, 1446, 1453, 1456, 1462, 1466, 1469, 1470, 1477, 1493, 1568, 1595, 1610, 1666, 1671, 3028, 3028, 3030, 3106, 3106, 3114, 3121, 3122, 3126, 3155, 3162, 3162, 3180, 3188, 3212, 3253, 3282
Zero-point energy: 7.558 eV
Entropy at 298.15 K (vibrations below 60 cm^-1 counted as 60): 589.7 J/(mol K)
Rotational constants (GHz): 0.535, 0.325, 0.216

35
C=Cc1nc([Si](C)(C)C)c(C=C)c2nccnc12 C14H17N3Si
C -0.356 3.379 2.378
C 0.402 3.243 1.286
C 0.465 1.996 0.513
N -0.242 0.961 0.915
C -0.217 -0.218 0.227
Si -1.358 -1.513 1.039
C -2.684 -2.060 -0.162
C -2.169 -0.695 2.501
C -0.369 -2.978 1.657
C 0.541 -0.403 -0.931
C 0.496 -1.708 -1.597
C 0.972 -2.082 -2.793
C 1.322 0.704 -1.382
N 2.105 0.598 -2.493
C 2.792 1.660 -2.834
C 2.740 2.872 -2.106
N 2.002 3.004 -1.032
C 1.282 1.914 -0.654
H -0.377 4.311 2.923
H -0.962 2.558 2.735
H 1.008 4.060 0.923
H -2.290 -2.596 -1.024
H -3.395 -2.715 0.346
H -3.237 -1.195 -0.532
H -1.423 -0.337 3.209
H -2.822 -1.404 3.013
H -2.766 0.162 2.189
H 0.143 -3.526 0.867
H -1.033 -3.675 2.171
H 0.384 -2.648 2.374
H -0.019 -2.469 -1.025
H 1.501 -1.407 -3.443
H 0.822 -3.102 -3.118
H 3.420 1.584 -3.713
H 3.320 3.728 -2.425

**O=C(Nc1ccc(B(O)O)cc1)c1ccc2c(c1)CCN2, C15H15BN2O3**

Vibrational wavenumbers, cm⁻¹: 21, 24, 38, 45, 64, 91, 114, 139, 182, 193, 211, 238, 286, 319, 330, 362, 386, 406, 420, 434, 455, 495, 504, 527, 544, 552, 566, 577, 594, 641, 661, 662, 696, 721, 737, 750, 774, 808, 838, 841, 854, 855, 882, 895, 911, 948, 960, 976, 981, 991, 996, 1029, 1038, 1059, 1086, 1100, 1126, 1131, 1146, 1180, 1196, 1208, 1222, 1264, 1281, 1286, 1303, 1318, 1322, 1332, 1352, 1361, 1389, 1408, 1436, 1451, 1473, 1488, 1520, 1533, 1547, 1569, 1630, 1637, 1657, 1664, 1737, 3008, 3041, 3113, 3119, 3146, 3160, 3165, 3189, 3197, 3210, 3258, 3599, 3637, 3863, 3895
Zero-point energy: 7.785 eV
Entropy at 298.15 K (vibrations below 60 cm^-1 counted as 60): 574.4 J/(mol K)
Rotational constants (GHz): 1.134, 0.098, 0.091

36
O=C(Nc1ccc(B(O)O)cc1)c1ccc2c(c1)CCN2 C15H15BN2O3
O -0.245 2.341 -0.064
C 0.113 1.203 0.183
N -0.606 0.090 -0.182
C -1.815 0.027 -0.885
C -2.418 -1.230 -0.999
C -3.609 -1.380 -1.686
C -4.245 -0.285 -2.287
B -5.589 -0.484 -3.052
O -6.104 -1.742 -3.143
O -6.294 0.529 -3.644
C -3.621 0.958 -2.161
C -2.424 1.135 -1.476
C 1.371 0.916 0.931
C 1.879 1.943 1.728
C 3.048 1.782 2.463
C 3.718 0.569 2.369
C 3.234 -0.463 1.559
C 2.063 -0.301 0.847
C 4.169 -1.638 1.686
C 5.425 -0.975 2.271
N 4.881 0.167 3.021
H -0.287 -0.784 0.196
H -1.946 -2.091 -0.541
H -4.061 -2.359 -1.763
H -6.930 -1.749 -3.632
H -5.887 1.389 -3.544
H -4.065 1.841 -2.608
H -1.970 2.107 -1.388
H 1.337 2.877 1.755
H 3.423 2.584 3.083
H 1.721 -1.095 0.195
H 3.761 -2.366 2.391
H 4.368 -2.148 0.746
H 5.990 -1.634 2.925
H 6.077 -0.634 1.461
H 5.535 0.899 3.248

**CC(C)(C)c1cc(O)oc1C(=O)O, C9H12O4**

Vibrational wavenumbers, cm⁻¹: 54, 88, 145, 153, 164, 201, 235, 275, 277, 278, 291, 329, 331, 371, 382, 421, 450, 462, 558, 578, 615, 681, 699, 711, 755, 781, 802, 852, 954, 958, 970, 1030, 1040, 1062, 1064, 1127, 1165, 1209, 1232, 1249, 1262, 1279, 1351, 1399, 1399, 1409, 1430, 1478, 1485, 1498, 1500, 1510, 1518, 1533, 1586, 1683, 1776, 3030, 3032, 3036, 3101, 3103, 3109, 3114, 3146, 3149, 3292, 3780, 3822
Zero-point energy: 5.506 eV
Entropy at 298.15 K (vibrations below 60 cm^-1 counted as 60): 461.5 J/(mol K)
Rotational constants (GHz): 0.953, 0.767, 0.469

25
CC(C)(C)c1cc(O)oc1C(=O)O C9H12O4
C -0.902 -1.780 -1.356
C 0.161 -0.810 -0.840
C 1.325 -1.625 -0.267
C 0.645 0.048 -2.013
C -0.430 0.073 0.238
C -1.782 0.005 0.698
C -1.897 0.958 1.659
O -2.941 1.315 2.407
O -0.758 1.621 1.852
C 0.163 1.076 0.970
C 1.490 1.659 1.009
O 2.425 1.325 0.317
O 1.591 2.646 1.925
H -0.465 -2.412 -2.129
H -1.748 -1.250 -1.793
H -1.271 -2.430 -0.561
H 2.128 -0.976 0.073
H 1.719 -2.288 -1.039
H 0.987 -2.240 0.568
H 1.031 -0.600 -2.801
H 1.436 0.725 -1.704
H -0.180 0.630 -2.427
H -2.561 -0.655 0.369
H -2.669 2.034 2.985
H 2.504 2.954 1.861

**C[C@@]1(NN)[C@@H](CC(=O)c2cccnc2)CCS[C@H]1F, C13H18FN3OS**

Vibrational wavenumbers, cm⁻¹: 25, 26, 44, 90, 121, 132, 173, 182, 195, 204, 211, 247, 265, 286, 294, 319, 344, 371, 379, 392, 409, 417, 436, 445, 468, 526, 582, 589, 610, 629, 701, 706, 718, 728, 764, 798, 833, 835, 886, 909, 923, 935, 946, 968, 986, 992, 1014, 1029, 1037, 1042, 1057, 1068, 1094, 1114, 1128, 1130, 1161, 1178, 1187, 1217, 1224, 1233, 1272, 1273, 1289, 1304, 1317, 1324, 1338, 1359, 1365, 1377, 1396, 1403, 1420, 1451, 1472, 1474, 1489, 1499, 1516, 1518, 1527, 1616, 1637, 1677, 1725, 3021, 3031, 3040, 3047, 3048, 3055, 3080, 3113, 3123, 3131, 3156, 3175, 3180, 3202, 3216, 3460, 3544, 3559
Zero-point energy: 8.318 eV
Entropy at 298.15 K (vibrations below 60 cm^-1 counted as 60): 558.4 J/(mol K)
Rotational constants (GHz): 0.752, 0.197, 0.189

37
C[C@@]1(NN)[C@@H](CC(=O)c2cccnc2)CCS[C@H]1F C13H18FN3OS
C 1.319 -1.728 0.198
C -0.135 -1.376 0.494
N -0.073 -0.223 1.410
N -1.225 0.158 2.139
C -0.933 -0.947 -0.758
C -0.308 0.290 -1.406
C -0.508 1.531 -0.562
O -1.632 1.829 -0.194
C 0.637 2.431 -0.243
C 0.468 3.397 0.749
C 1.526 4.236 1.047
C 2.713 4.092 0.332
N 2.892 3.186 -0.630
C 1.866 2.374 -0.897
C -1.103 -2.063 -1.790
C -1.812 -3.286 -1.233
S -0.895 -4.059 0.121
C -0.852 -2.564 1.141
F -0.225 -2.893 2.326
H 1.879 -0.825 -0.040
H 1.772 -2.185 1.077
H 1.408 -2.433 -0.623
H 0.672 -0.363 2.078
H -1.734 -0.634 2.512
H -1.829 0.694 1.528
H -1.933 -0.657 -0.418
H -0.819 0.482 -2.353
H 0.740 0.108 -1.633
H -0.478 3.458 1.267
H 1.444 4.990 1.815
H 3.558 4.735 0.541
H 2.043 1.653 -1.685
H -1.693 -1.670 -2.622
H -0.134 -2.358 -2.197
H -2.812 -3.025 -0.880
H -1.919 -4.059 -1.991
H -1.884 -2.298 1.382

**C[C@@H](c1ccc(S(N)(=O)=O)nc1Cl)C(F)F, C8H9ClF2N2O2S**

Vibrational wavenumbers, cm⁻¹: 30, 40, 52, 70, 117, 126, 152, 185, 225, 252, 257, 262, 281, 304, 341, 369, 401, 444, 454, 465, 500, 528, 548, 579, 634, 648, 685, 694, 742, 783, 854, 866, 898, 906, 995, 1009, 1059, 1082, 1096, 1118, 1150, 1158, 1173, 1180, 1222, 1255, 1294, 1327, 1353, 1393, 1402, 1409, 1430, 1435, 1468, 1505, 1525, 1598, 1602, 1623, 3059, 3080, 3111, 3138, 3148, 3213, 3230, 3531, 3647
Zero-point energy: 4.818 eV
Entropy at 298.15 K (vibrations below 60 cm^-1 counted as 60): 526.6 J/(mol K)
Rotational constants (GHz): 0.895, 0.222, 0.199

25
C[C@@H](c1ccc(S(N)(=O)=O)nc1Cl)C(F)F C8H9ClF2N2O2S
C -0.982 1.269 -2.775
C -0.791 1.661 -1.315
C -0.299 0.537 -0.435
C 0.431 -0.535 -0.937
C 0.878 -1.546 -0.094
C 0.572 -1.429 1.249
S 1.166 -2.637 2.419
N -0.062 -2.896 3.449
O 1.373 -3.842 1.688
O 2.205 -2.011 3.160
N -0.125 -0.424 1.774
C -0.536 0.517 0.949
Cl -1.440 1.801 1.686
C 0.164 2.838 -1.196
F -0.326 3.897 -1.890
F 1.366 2.521 -1.748
H -1.430 2.095 -3.322
H -0.035 1.030 -3.255
H -1.640 0.406 -2.851
H -1.741 2.013 -0.912
H 0.648 -0.585 -1.993
H 1.439 -2.394 -0.456
H -0.331 -2.061 3.950
H -0.841 -3.380 3.025
H 0.337 3.156 -0.170

**C=C[C@@H](C#N)OC/C=C\c1ccc(F)cc1, C13H12FNO**

Vibrational wavenumbers, cm⁻¹: 22, 41, 57, 88, 94, 107, 150, 173, 215, 217, 291, 328, 362, 375, 414, 416, 424, 425, 498, 523, 539, 588, 624, 661, 694, 716, 763, 781, 836, 850, 868, 889, 964, 969, 970, 982, 1001, 1010, 1015, 1032, 1034, 1084, 1109, 1116, 1165, 1178, 1212, 1257, 1269, 1307, 1310, 1319, 1322, 1330, 1364, 1382, 1431, 1452, 1461, 1507, 1551, 1633, 1656, 1689, 1694, 2299, 3021, 3067, 3121, 3142, 3147, 3172, 3179, 3184, 3195, 3217, 3218, 3240
Zero-point energy: 5.952 eV
Entropy at 298.15 K (vibrations below 60 cm^-1 counted as 60): 512.7 J/(mol K)
Rotational constants (GHz): 0.911, 0.310, 0.274

28
C=C[C@@H](C#N)OC/C=C\c1ccc(F)cc1 C13H12FNO
C 2.197 -0.274 0.354
C 2.373 0.293 -0.837
C 1.456 1.358 -1.372
C 2.216 2.567 -1.728
N 2.835 3.510 -1.978
O 0.791 0.934 -2.551
C -0.280 0.033 -2.256
C -1.455 0.794 -1.727
C -1.968 0.725 -0.492
C -1.532 -0.168 0.597
C -1.335 0.371 1.873
C -0.885 -0.414 2.926
C -0.652 -1.758 2.692
F -0.218 -2.525 3.703
C -0.866 -2.338 1.455
C -1.311 -1.535 0.412
H 1.388 0.028 1.007
H 2.859 -1.051 0.707
H 3.177 -0.009 -1.497
H 0.729 1.637 -0.601
H -0.517 -0.440 -3.206
H 0.063 -0.734 -1.561
H -1.862 1.533 -2.408
H -2.758 1.423 -0.235
H -1.524 1.423 2.039
H -0.719 -0.004 3.911
H -0.695 -3.396 1.323
H -1.509 -1.982 -0.552